**Electron affinities of radicals, calculated (isolated molecules, 298.15 K, ±0.02 eV)**

| radical | anion | electron affinity (eV) |
| --- | --- | --- |
| Cc1ccccc1CC[O] | Cc1ccccc1CC[O-] | 2.125 |
| NCC(O)=CC(=O)[CH]CCl | NCC(O)=CC(=O)[CH-]CCl | 2.780 |
| C=CC[N]S(=O)(=O)c1cccc(C)c1 | C=CC[N-]S(=O)(=O)c1cccc(C)c1 | 3.169 |
| NCC([O])=CC(=O)CCCl | NCC([O-])=CC(=O)CCCl | 3.240 |